**Computed isomers (isolated molecules, 298.15 K)**

**C11H12O2 (±0.01 eV)**

| isomer | relative enthalpy (eV) |
| --- | --- |
| COC(=O)/C=C(/C)c1ccccc1 | 0.102 |
| COC(=O)/C=C(\C)c1ccccc1 | 0.000 |

**C13H15FO (±0.011 eV)**

| isomer | relative enthalpy (eV) |
| --- | --- |
| C=C[C@H](CF)O/C=C/c1ccc(C)cc1 | 0.013 |
| C=C[C@H](CF)O/C=C\c1ccc(C)cc1 | 0.000 |

**C11H15N5O5S (±0.014 eV)**

| isomer | relative enthalpy (eV) |
| --- | --- |
| C[C@H]1[C@H](/N=C\c2nnc[nH]2)[C@H](SC[N+](=O)[O-])C[C@@]1(O)C(=O)O | 0.290 |
| C[C@H]1[C@H](/N=C\c2nnc[nH]2)[C@H](SC[N+](=O)[O-])C[C@]1(O)C(=O)O | 0.073 |
| C[C@H]1[C@H](/N=C/c2nnc[nH]2)[C@H](SC[N+](=O)[O-])C[C@@]1(O)C(=O)O | 0.012 |
| C[C@H]1[C@@H](/N=C/c2nnc[nH]2)[C@H](SC[N+](=O)[O-])C[C@]1(O)C(=O)O | 0.000 |

**C12H19NO2 (±0.011 eV)**

| isomer | relative enthalpy (eV) |
| --- | --- |
| C=C[C@H]1C[C@@](C=O)(C(C)=O)CCCN1C | 0.109 |
| C=C[C@H]1C[C@](C=O)(C(C)=O)CCCN1C | 0.000 |

**C8H17NO2 (±0.02 eV)**

| isomer | relative enthalpy (eV) |
| --- | --- |
| C[C@H](CC[N+](=O)[O-])C(C)(C)C | 2.324 |
| C[C@H](CCC(C)(C)C)[N+](=O)[O-] | 2.116 |
| COC(=O)CC[C@H](C)N(C)C | 0.191 |
| COC(=O)[C@H](C)CCN(C)C | 0.181 |
| CC(=O)OCC[C@H](C)N(C)C | 0.139 |
| CC(=O)O[C@H](C)CCN(C)C | 0.000 |

**C8H13NO4 (±0.02 eV)**

| isomer | relative enthalpy (eV) |
| --- | --- |
| CC(=O)O/C=C/N(C)COC(C)=O | 1.497 |
| COC/C(O)=C/C(=O)CNC(C)=O | 1.374 |
| CC(=O)CCC(=O)OC(=O)CCN | 0.707 |
| CC(C)CC(=O)OC(=O)CC(N)=O | 0.000 |

**C11H11NO (±0.01 eV)**

| isomer | relative enthalpy (eV) |
| --- | --- |
| C=C/N=C\C=C/Oc1ccccc1 | 0.186 |
| C=C/N=C\C=C\Oc1ccccc1 | 0.155 |
| C=C/N=C/C=C\Oc1ccccc1 | 0.009 |
| C=C/N=C/C=C/Oc1ccccc1 | 0.000 |

**C16H16N3PS (±0.013 eV)**

| isomer | relative enthalpy (eV) |
| --- | --- |
| Cc1ncsc1/N=C(/c1cccc2cnccc12)P(C)C | 0.213 |
| Cc1ncsc1/N=C(\c1cccc2cnccc12)P(C)C | 0.000 |